A distorted molecule, calculated positions (Å) and forces (kcal/mol/Å, ±0.2). Atoms in the order of the SMILES, hydrogens last

C#C[C@H]1C=C[C@@H](c2ccncc2)C=C1

Energy above the relaxed shape: 22.6 kcal/mol

{"atoms": ["C", "C", "C", "C", "C", "C", "C", "C", "C", "N", "C", "C", "C", "C", "H", "H", "H", "H", "H", "H", "H", "H", "H", "H", "H"],
 "positions": [[-4.044, 0.887, -0.598], [-3.074, 0.236, -1.138], [-2.016, -0.453, -1.754], [-0.896, 0.513, -2.077], [0.362, 0.396, -1.62], [0.86, -0.693, -0.672], [1.363, -0.035, 0.599], [0.478, 0.705, 1.429], [1.07, 1.278, 2.571], [2.333, 1.144, 2.964], [3.152, 0.395, 2.163], [2.656, -0.199, 0.956], [-0.253, -1.648, -0.329], [-1.536, -1.567, -0.808], [-4.847, 1.362, -0.2], [-2.349, -0.914, -2.656], [-1.161, 1.334, -2.787], [1.093, 1.126, -1.904], [1.635, -1.206, -1.118], [-0.542, 0.87, 1.146], [0.439, 1.866, 3.217], [4.099, 0.304, 2.481], [3.411, -0.762, 0.404], [-0.022, -2.481, 0.28], [-2.268, -2.274, -0.535]],
 "forces": [[151.4, -100.2, -83.0], [-157.2, 101.3, 79.7], [58.9, -22.1, 17.2], [8.6, 9.6, -16.3], [-13.0, -12.5, 2.3], [-65.9, 41.1, 18.0], [-44.2, 0.2, -8.2], [54.4, -3.6, 1.6], [-27.2, -5.4, -12.5], [29.3, -20.6, -19.9], [-122.6, 19.6, -29.6], [67.0, 11.5, 50.1], [-47.9, 10.5, -35.0], [57.3, 26.9, -3.6], [-38.8, 24.4, 21.2], [-8.9, -8.1, -19.4], [6.7, -16.5, 18.5], [5.5, 6.5, -3.4], [42.4, -26.6, -22.4], [-7.9, 0.5, 1.3], [-0.9, 3.9, 4.4], [74.4, -9.6, 20.9], [-13.6, 0.7, -5.6], [7.0, -14.3, 15.7], [-14.7, -17.4, 8.1]]}